## Calculated bonds broken and formed (gas phase, 298.15 K, bond dissociation enthalpies in kJ/mol, ±2 kJ/mol)

NCNC(=O)C(N)S + F → NC(S)C(=O)NCF + N
Broken: C-N in NCNC(=O)C(N)S 345.4, F-H in F 570.3
Formed: C-F in NC(S)C(=O)NCF 453.3, N-H in N 448.6
ΔH = 915.7 - 901.9 = 13.8 kJ/mol

O=[N+]([O-])c1ccccn1 + S → O=[N+]([O-])c1ncccc1S + [H][H]
Broken: C-H in O=[N+]([O-])c1ccccn1 482.2, S-H in S 380.5
Formed: C-S in O=[N+]([O-])c1ncccc1S 367.4, H-H in [H][H] 435.4
ΔH = 862.7 - 802.8 = 59.9 kJ/mol